Bonds broken and formed, calculated (isolated molecules, 298.15 K, bond dissociation enthalpies in kcal/mol, machine-learned potential, ±0.6 kcal/mol):

CSCNC(=O)c1ccccc1 + BrBr (bromine) -> Br (hydrogen bromide) + CSC(Br)NC(=O)c1ccccc1: ΔH -10.3 kcal/mol
  broken: H-C in CSCNC(=O)c1ccccc1 91.1, Br-Br in BrBr (bromine) 46.0
  formed: H-Br in Br (hydrogen bromide) 87.2, C-Br in CSC(Br)NC(=O)c1ccccc1 60.2

CN(C)CC=CC(=O)CN + C (methane) -> CN (methylamine) + CC(=O)C=CCN(C)C: ΔH 4.5 kcal/mol
  broken: N-C in CN(C)CC=CC(=O)CN 80.5, C-H in C (methane) 104.7
  formed: N-C in CN (methylamine) 84.2, C-H in CC(=O)C=CCN(C)C 96.5

CNC(N)=S + O (water) -> NC(=S)NO + C (methane): ΔH 36.4 kcal/mol
  broken: N-C in CNC(N)=S 78.9, O-H in O (water) 118.6
  formed: N-O in NC(=S)NO 56.4, C-H in C (methane) 104.7

CC(=O)OCNc1cccc(N(C)C)c1 + ClCl (chlorine) -> Cl (hydrogen chloride) + CC(=O)OCNc1cc(N(C)C)ccc1Cl: ΔH -29.9 kcal/mol
  broken: H-C in CC(=O)OCNc1cccc(N(C)C)c1 113.7, Cl-Cl in ClCl (chlorine) 57.8
  formed: H-Cl in Cl (hydrogen chloride) 103.0, C-Cl in CC(=O)OCNc1cc(N(C)C)ccc1Cl 98.4